**Bond strengths, computed (isolated molecules, 298.15 K, ±0.02 eV)**

**COC(=O)CNC(C)=O**

bond: radicals formed; bond dissociation enthalpy (eV)
- C-O: [CH3] + CC(=O)NCC([O])=O; 3.899
- C-O: C[O] + CC(=O)NC[C]=O; 4.419
- C-C: CO[C]=O + [CH2]NC(C)=O; 3.797
- C-N: [CH2]C(=O)OC + CC([NH])=O; 3.997
- C-N: COC(=O)C[NH] + C[C]=O; 4.199
- C-C: COC(=O)CN[C]=O + [CH3]; 3.867
- C-H: [CH2]OC(=O)CNC(C)=O + [H]; 4.334
- C-H: COC(=O)[CH]NC(C)=O + [H]; 3.653
- N-H: COC(=O)C[N]C(C)=O + [H]; 4.717
- C-H: [CH2]C(=O)NCC(=O)OC + [H]; 4.322

**COC(=O)CN[N+](=O)[O-]**

- C-O: [CH3] + [O]C(=O)CN[N+](=O)[O-]; 3.946
- C-O: C[O] + O=[C]CN[N+](=O)[O-]; 4.419
- C-C: CO[C]=O + [CH2]N[N+](=O)[O-]; 3.770
- C-N: [CH2]C(=O)OC + [NH][N+](=O)[O-]; 3.739
- C-H: [CH2]OC(=O)CN[N+](=O)[O-] + [H]; 4.349
- C-H: COC(=O)[CH]N[N+](=O)[O-] + [H]; 3.762
- N-H: COC(=O)C[N][N+](=O)[O-] + [H]; 4.527
- N-N: COC(=O)C[NH] + O=[N+][O-]; 2.161